## Computed reaction thermochemistry (gas phase, 298.15 K, machine-learned potential, ±0.6 kcal/mol)

reaction: heat of reaction (kcal/mol)
O=C1CCC1C1CC1 + [H][H] = CCCC1CCC1=O: -36.5
O=C1CCC1C1CC1 + O = OC1(O)CCC1C1CC1: -5.8
O=C1CCC1C1CC1 + C#N = N#CC1(O)CCC1C1CC1: -12.0
O=C1CCC1C1CC1 + ClCl = O=C1C(Cl)CC1C1CC1 + Cl: -27.7
O=C1CCC1C1CC1 + ClCl = O=C1CCC1(Cl)C1CC1 + Cl: -30.4
O=C1CCC1C1CC1 + NO = ON=C1CCC1C1CC1 + O: -8.3
O=C1CCC1C1CC1 + [H][H] = CC(C)C1CCC1=O: -38.4
O=C1CCC1C1CC1 + [H][H] = OC1CCC1C1CC1: -13.7
O=C1CCC1C1CCC1 + C#N = N#CC1(O)CCC1C1CCC1: -11.5
O=C1CCC1C1CCC1 + NO = ON=C1CCC1C1CCC1 + O: -8.3
O=C1CCC1C1CCC1 + CO = COC1(O)CCC1C1CCC1: -9.3
O=C1CCC1C1CCC1 + [H][H] = OC1CCC1C1CCC1: -13.2
O=C1CCC1C1CCC1 + [H][H] = CCCCC1CCC1=O: -33.9
O=C1CCC1C1CCC1 + [H][H] = CCC(C)C1CCC1=O: -35.2
O=C1CCC1C1CCC1 + ClCl = O=C1CCC1C1(Cl)CCC1 + Cl: -33.4
O=C1CCC1C1CCC1 + ClCl = O=C1CCC1C1CCC1Cl + Cl: -33.1
O=C1CCC1CO + ClCl = O=C1CC(Cl)C1CO + Cl: -29.6
O=C1CCC1CO + [H][H] = OCC1CCC1O: -13.5
O=C1CCC1CO + NO = OCC1CCC1=NO + O: -8.8
O=C1CCC1CO + CN = CN=C1CCC1CO + O: -2.5
O=C1CCC1CO + O = OCC1CCC1(O)O: -5.6
O=C1CCC1CO = C=C1CCC1=O + O: 9.4
O=C1CCC1CO + CO = COC1(O)CCC1CO: -9.7
O=C1CCC1CO + C#N = N#CC1(O)CCC1CO: -11.6
O=C1CCC1Cc1ccccc1 + ClCl = O=C1CCC1Cc1ccccc1Cl + Cl: -30.2
O=C1CCC1Cc1ccccc1 + O[N+](=O)[O-] = O=C1CCC1Cc1ccccc1[N+](=O)[O-] + O: -28.8
O=C1CCC1Cc1ccccc1 + ClCl = O=C1CCC1C(Cl)c1ccccc1 + Cl: -29.1
O=C1CCC1Cc1ccccc1 + O[N+](=O)[O-] = O=C1CCC1Cc1cccc([N+](=O)[O-])c1 + O: -31.1
O=C1CCC1Cc1ccccc1 + CN = CN=C1CCC1Cc1ccccc1 + O: -1.2
O=C1CCC1Cc1ccccc1 + C#N = N#CC1(O)CCC1Cc1ccccc1: -11.3
O=C1CCC1Cc1ccccc1 + O = OC1(O)CCC1Cc1ccccc1: -5.9
O=C1CCC1Cc1ccccc1 + CO = COC1(O)CCC1Cc1ccccc1: -9.1